# Bond dissociation enthalpies, calculated (isolated molecules, 298.15 K, ±0.6 kcal/mol)

## CCC(=O)Nc1cccc(NC(C)=O)c1

bond  radicals formed                       bond dissociation enthalpy (kcal/mol)
C-N   CCC(=O)Nc1cccc([NH])c1 + C[C]=O       83.7
C-N   CC[C]=O + CC(=O)Nc1cccc([NH])c1       83.8
C-C   [CH3] + [CH2]C(=O)Nc1cccc(NC(C)=O)c1  85.9
C-C   [CH2]C + CC(=O)Nc1cccc(N[C]=O)c1      87.0
C-C   CCC(=O)Nc1cccc(N[C]=O)c1 + [CH3]      87.9
C-H   C[CH]C(=O)Nc1cccc(NC(C)=O)c1 + [H]    92.8
N-H   CCC(=O)Nc1cccc([N]C(C)=O)c1 + [H]     96.8
C-H   [CH2]C(=O)Nc1cccc(NC(=O)CC)c1 + [H]   97.8
N-H   CCC(=O)[N]c1cccc(NC(C)=O)c1 + [H]     98.9
C-H   [CH2]CC(=O)Nc1cccc(NC(C)=O)c1 + [H]   101.6
C-N   CCC(=O)Nc1c[c]ccc1 + CC([NH])=O       110.5
C-N   CCC([NH])=O + CC(=O)Nc1c[c]ccc1       110.5
C-H   CCC(=O)Nc1c[c]cc(NC(C)=O)c1 + [H]     112.8
C-H   CCC(=O)Nc1[c]c(NC(C)=O)ccc1 + [H]     113.3
C-H   CCC(=O)Nc1cc[c]c(NC(C)=O)c1 + [H]     113.7
C-H   CCC(=O)Nc1[c]ccc(NC(C)=O)c1 + [H]     113.7

## CCC(=O)Nc1cccc(O)c1

bond  radicals formed                 bond dissociation enthalpy (kcal/mol)
C-N   CC[C]=O + [NH]c1cccc(O)c1       83.5
C-C   [CH3] + [CH2]C(=O)Nc1cccc(O)c1  86.0
C-C   [CH2]C + O=[C]Nc1cccc(O)c1      87.3
O-H   CCC(=O)Nc1cccc([O])c1 + [H]     88.3
C-H   C[CH]C(=O)Nc1cccc(O)c1 + [H]    92.9
N-H   CCC(=O)[N]c1cccc(O)c1 + [H]     98.6
C-H   [CH2]CC(=O)Nc1cccc(O)c1 + [H]   101.3
C-N   CCC([NH])=O + Oc1c[c]ccc1       110.5
C-O   CCC(=O)Nc1c[c]ccc1 + [OH]       112.3
C-H   CCC(=O)Nc1c[c]cc(O)c1 + [H]     112.9
C-H   CCC(=O)Nc1[c]c(O)ccc1 + [H]     113.6
C-H   CCC(=O)Nc1[c]ccc(O)c1 + [H]     114.1
C-H   CCC(=O)Nc1cc[c]c(O)c1 + [H]     114.8

## CCC(=O)Nc1cccc(OC(C)=O)c1

bond  radicals formed                       bond dissociation enthalpy (kcal/mol)
C-O   CCC(=O)Nc1cccc([O])c1 + C[C]=O        76.0
C-N   CC[C]=O + CC(=O)Oc1cccc([NH])c1       83.3
C-C   [CH3] + [CH2]C(=O)Nc1cccc(OC(C)=O)c1  86.1
C-C   [CH2]C + CC(=O)Oc1cccc(N[C]=O)c1      87.3
C-C   CCC(=O)Nc1cccc(O[C]=O)c1 + [CH3]      92.9
C-H   C[CH]C(=O)Nc1cccc(OC(C)=O)c1 + [H]    92.9
N-H   CCC(=O)[N]c1cccc(OC(C)=O)c1 + [H]     96.3
C-H   [CH2]C(=O)Oc1cccc(NC(=O)CC)c1 + [H]   98.6
C-O   CCC(=O)Nc1c[c]ccc1 + CC([O])=O        99.9
C-H   [CH2]CC(=O)Nc1cccc(OC(C)=O)c1 + [H]   101.3
C-N   CCC([NH])=O + CC(=O)Oc1c[c]ccc1       109.9
C-H   CCC(=O)Nc1c[c]cc(OC(C)=O)c1 + [H]     113.0
C-H   CCC(=O)Nc1[c]c(OC(C)=O)ccc1 + [H]     113.2
C-H   CCC(=O)Nc1[c]ccc(OC(C)=O)c1 + [H]     113.7
C-H   CCC(=O)Nc1cc[c]c(OC(C)=O)c1 + [H]     114.4